# Calculated conformers of C[Si](C)(C)OCc1nc(Br)no1 (gas phase, atoms numbered as in the SMILES, hydrogens last, ±0.4 kJ/mol)

conformer: shape | ΔE (kJ/mol)
- 1: C1-Si2-O5-C6 -50°; Si2-O5-C6-C7 -68°; O5-C6-C7-N8 124° | 0.00
- 2: C1-Si2-O5-C6 66°; Si2-O5-C6-C7 -72°; O5-C6-C7-N8 130° | 0.21
- 3: C1-Si2-O5-C6 61°; Si2-O5-C6-C7 112°; O5-C6-C7-N8 143° | 2.67
- 4: C1-Si2-O5-C6 70°; Si2-O5-C6-C7 98°; O5-C6-C7-N8 -12° | 3.10
- 5: C1-Si2-O5-C6 58°; Si2-O5-C6-C7 -178°; O5-C6-C7-N8 112° | 4.75